**Computed deprotonation enthalpies (isolated molecules, 298.15 K, ±2 kJ/mol)**

O=C1CCC(C(F)(F)F)CC1[N+](=O)[O-]

{"ion_formed": "O=C1CCC(C(F)(F)F)C[C-]1[N+](=O)[O-]", "atom": "C", "deprotonation_enthalpy_kj_per_mol": 1386.8}
{"ion_formed": "O=C1[CH-]CC(C(F)(F)F)CC1[N+](=O)[O-]", "atom": "C", "deprotonation_enthalpy_kj_per_mol": 1443.8}

C#Cc1cnccc1N

{"ion_formed": "C#Cc1cnccc1[NH-]", "atom": "N", "deprotonation_enthalpy_kj_per_mol": 1470.2}
{"ion_formed": "[C-]#Cc1cnccc1N", "atom": "C", "deprotonation_enthalpy_kj_per_mol": 1523.8}

CC(C)C1NC1S(C)=O

{"ion_formed": "CC(C)C1[N-]C1S(C)=O", "atom": "N", "deprotonation_enthalpy_kj_per_mol": 1529.8}
{"ion_formed": "[CH2-]S(=O)C1NC1C(C)C", "atom": "C", "deprotonation_enthalpy_kj_per_mol": 1539.1}
{"ion_formed": "CC(C)C1N[C-]1S(C)=O", "atom": "C", "deprotonation_enthalpy_kj_per_mol": 1566.6}

COC(=O)C1CC(=O)N(C(=O)OC)C1

{"ion_formed": "COC(=O)C1[CH-]C(=O)N(C(=O)OC)C1", "atom": "C", "deprotonation_enthalpy_kj_per_mol": 1493.9}
{"ion_formed": "COC(=O)[C-]1CC(=O)N(C(=O)OC)C1", "atom": "C", "deprotonation_enthalpy_kj_per_mol": 1495.4}

O=C(OCOc1nnn[nH]1)c1cncc(NC(=O)C2CCCC2)c1

{"ion_formed": "O=C(OCOc1nnn[n-]1)c1cncc(NC(=O)C2CCCC2)c1", "atom": "N", "deprotonation_enthalpy_kj_per_mol": 1303.1}
{"ion_formed": "O=C(OCOc1nnn[nH]1)c1cncc([N-]C(=O)C2CCCC2)c1", "atom": "N", "deprotonation_enthalpy_kj_per_mol": 1395.2}
{"ion_formed": "O=C(OCOc1nnn[nH]1)c1cncc(NC(=O)[C-]2CCCC2)c1", "atom": "C", "deprotonation_enthalpy_kj_per_mol": 1415.5}

NC(=O)C1CCC(Br)C1

{"ion_formed": "[NH-]C(=O)C1CCC(Br)C1", "atom": "N", "deprotonation_enthalpy_kj_per_mol": 1481.4}
{"ion_formed": "NC(=O)[C-]1CCC(Br)C1", "atom": "C", "deprotonation_enthalpy_kj_per_mol": 1538.1}

C=CS(=O)(=O)CCCO

{"ion_formed": "C=CS(=O)(=O)[CH-]CCO", "atom": "C", "deprotonation_enthalpy_kj_per_mol": 1494.3}
{"ion_formed": "C=CS(=O)(=O)CCC[O-]", "atom": "O", "deprotonation_enthalpy_kj_per_mol": 1508.3}

CCc1cc(F)cc(S)c1

{"ion_formed": "CCc1cc(F)cc([S-])c1", "atom": "S", "deprotonation_enthalpy_kj_per_mol": 1404.7}

NCc1cc(Cl)[nH]n1

{"ion_formed": "NCc1cc(Cl)[n-]n1", "atom": "N", "deprotonation_enthalpy_kj_per_mol": 1425.3}
{"ion_formed": "[NH-]Cc1cc(Cl)[nH]n1", "atom": "N", "deprotonation_enthalpy_kj_per_mol": 1634.4}

CC(C)(C)N1C=CNC=C1

{"ion_formed": "CC(C)(C)N1C=C[N-]C=C1", "atom": "N", "deprotonation_enthalpy_kj_per_mol": 1506.3}